**Tautomeric equilibria (computed, gas phase, 298.15 K, from a machine-learned potential, ±2 kJ/mol)**

| tautomer A | tautomer B | ΔH (A to B) (kJ/mol) | ΔG (A to B) (kJ/mol) | B at equilibrium (%) |
| --- | --- | --- | --- | --- |
| CC(=O)Oc1cccc(O)c1 | CC(=O)OC1=CC=CC(=O)C1 | 68.6 | 65.8 | <1 |
| CC(=O)Oc1cccc(O)c1 | C=C(O)Oc1cccc(O)c1 | 101.9 | 103.7 | <1 |
| CC(=O)Oc1cccc(O)c1 | C=C(O)OC1=CC=CC(=O)C1 | 172.1 | 171.7 | <1 |
| CC(=O)OCNC(=O)CC=[N+]=[N-] | C=C(O)OCNC(=O)CC=[N+]=[N-] | 112.6 | 117.5 | <1 |
| CC(=O)OCNC(=O)CC=[N+]=[N-] | CC(=O)OCN=C(O)CC=[N+]=[N-] | 52.3 | 57.9 | <1 |
| CC(=O)OCNC(=O)CC=[N+]=[N-] | C=C(O)OCNC(O)=CC=[N+]=[N-] | 200.4 | 203.6 | <1 |
| CC(=O)OCNC(=O)CC=[N+]=[N-] | CC(=O)OCNC(O)=CC=[N+]=[N-] | 77.4 | 79.8 | <1 |
| CC(=O)Nc1csc(Cl)n1 | C=C(O)Nc1csc(Cl)n1 | 106.8 | 108.8 | <1 |
| CC(=O)Nc1csc(Cl)n1 | CC(O)=Nc1csc(Cl)n1 | 30.9 | 34.4 | <1 |
| CCC1CCC(C(=O)O)C1 | CCC1CCC(=C(O)O)C1 | 101.2 | 98.5 | <1 |